Electron affinities of radicals (computed, isolated molecules, 298.15 K, ±0.5 kcal/mol)

radical	anion	electron affinity (kcal/mol)
N#Cc1cocc1C[NH]	N#Cc1cocc1C[NH-]	29.4
N#Cc1cocc1C[O]	N#Cc1cocc1C[O-]	57.5
N#Cc1cocc1[NH]	N#Cc1cocc1[NH-]	42.5
[NH]C(=O)c1cocc1N	[NH-]C(=O)c1cocc1N	72.5
[NH]c1cocc1C(N)=O	[NH-]c1cocc1C(N)=O	44.1
[NH]Cc1ccoc1	[NH-]Cc1ccoc1	21.9
[NH]Cc1cocc1C=O	[NH-]Cc1cocc1C=O	29.6
[NH]Cc1cocc1N	[NH-]Cc1cocc1N	30.4
[NH]c1cocc1CN	[NH-]c1cocc1CN	32.6
NCc1cocc1[O]	NCc1cocc1[O-]	46.2
[NH]c1ccoc1	[NH-]c1ccoc1	26.2
[NH]c1cocc1Cl	[NH-]c1cocc1Cl	33.4